## Electron affinities of radicals (calculated, isolated molecules, 298.15 K, machine-learned potential, ±2 kJ/mol)

radical: anion | electron affinity (kJ/mol)
CC(C)(C)c1nccc([NH])n1: CC(C)(C)c1nccc([NH-])n1 | 256.3
[CH2]S(=O)(=O)c1ccnc(C(C)(C)C)n1: [CH2-]S(=O)(=O)c1ccnc(C(C)(C)C)n1 | 258.2
CC(C)(C)c1ccnc([O])n1: CC(C)(C)c1ccnc([O-])n1 | 311.1
CC(C)(C)c1nccc(C([NH])=O)n1: CC(C)(C)c1nccc(C([NH-])=O)n1 | 314.7
CC(C)(C)c1nccc(C([O])=O)n1: CC(C)(C)c1nccc(C(=O)[O-])n1 | 373.6